A relaxed molecule: computed positions (Å); atoms in the order of the SMILES, hydrogens last

# C[S@](=O)C(CC=O)CC=O

atom x y z
C1 2.266 -0.723 1.046
S2 1.086 0.617 1.224
O3 0.363 0.396 2.505
C4 -0.056 0.081 -0.113
C5 -0.762 1.319 -0.637
C6 0.146 2.198 -1.454
O7 1.289 1.917 -1.722
C8 -1.015 -0.955 0.437
C9 -1.830 -1.635 -0.627
O10 -1.733 -1.418 -1.810
H11 1.757 -1.682 1.117
H12 2.975 -0.620 1.862
H13 2.772 -0.613 0.088
H14 0.560 -0.339 -0.907
H15 -1.182 1.916 0.180
H16 -1.600 1.040 -1.280
H17 -0.301 3.138 -1.821
H18 -1.693 -0.513 1.172
H19 -0.492 -1.740 0.992
H20 -2.552 -2.383 -0.254